## Dissociation curves (computed, isolated molecules, molecules kept rigid in the shapes that they have in contact, zero with the same shapes far apart, ±0.1 kcal/mol)

### O=CC(=O)CF and C1CCOC1 (tetrahydrofuran), C···O

distance (Å)	interaction energy (kcal/mol)
2.22	-4.5
2.42	-7.8
2.62	-8.6
2.82	-8.1
3.02	-7.2
3.32	-5.6
3.62	-4.3
4.12	-2.6
4.62	-1.6
5.62	-0.7
6.62	-0.3
8.62	-0.1

### C=COCC#N and C1CCOC1 (tetrahydrofuran), C···O

distance (Å)	interaction energy (kcal/mol)
2.66	-4.4
2.86	-6.5
3.06	-7.0
3.26	-6.7
3.46	-6.0
3.76	-4.8
4.06	-3.8
4.56	-2.4
5.06	-1.6
6.06	-0.7
7.06	-0.4
9.06	-0.1

### C#C/C=C/C#N and O=c1cccc[nH]1 (2-pyridone), N···H

distance (Å)	interaction energy (kcal/mol)
1.63	-5.4
1.83	-10.0
2.03	-11.1
2.23	-10.5
2.43	-9.3
2.73	-7.3
3.03	-5.7
3.53	-3.7
4.03	-2.5
5.03	-1.2
6.03	-0.7
8.03	-0.3

### ClC(Cl)Cl (chloroform) and c1ccc2[nH]ccc2c1 (indole), Cl···C

distance (Å)	interaction energy (kcal/mol)
3.22	-3.7
3.42	-6.3
3.62	-6.9
3.82	-6.6
4.02	-5.8
4.32	-4.6
4.62	-3.5
5.12	-2.2
5.62	-1.4
6.62	-0.6
7.62	-0.3
9.62	-0.1

### O=C1C[C@@H]1CO and CO (methanol), O···H

distance (Å)	interaction energy (kcal/mol)
1.51	-2.7
1.71	-6.7
1.91	-7.6
2.11	-7.1
2.31	-6.2
2.61	-4.7
2.91	-3.4
3.41	-2.0
3.91	-1.1
4.91	-0.4
5.91	-0.1
7.91	0.0

### CSC (dimethyl sulfide) and NC=O (formamide), S···H

distance (Å)	interaction energy (kcal/mol)
2.02	-3.9
2.22	-7.2
2.42	-8.0
2.62	-7.6
2.82	-6.7
3.12	-5.2
3.42	-3.9
3.92	-2.4
4.42	-1.5
5.42	-0.7
6.42	-0.4
8.42	-0.1